**Conformers (calculated, isolated molecules, atoms numbered as in the SMILES, hydrogens last, ±0.4 kJ/mol)**

CC(=O)[C@H]1c2n[nH]nc2[C@@H]1C(=O)B(O)O:

conformer: shape | energy above the lowest (kJ/mol)
- 1: C1-C2-C4-C5 38°; C9-C10-C11-O12 12°; C10-C11-B13-O14 -178°; C11-B13-O14-H22 0°; C11-B13-O15-H23 2°; hydrogen bond O14-H···O12 2.28 Å; hydrogen bond O15-H···O3 1.88 Å | 0.00
- 2: C1-C2-C4-C5 74°; C9-C10-C11-O12 -132°; C10-C11-B13-O14 -15°; C11-B13-O14-H22 -7°; C11-B13-O15-H23 2°; hydrogen bond O14-H···N8 2.24 Å; hydrogen bond O15-H···O12 2.29 Å | 9.31
- 3: C1-C2-C4-C5 178°; C9-C10-C11-O12 -139°; C10-C11-B13-O14 168°; C11-B13-O14-H22 2°; C11-B13-O15-H23 -7°; hydrogen bond O14-H···O12 2.27 Å; hydrogen bond O15-H···N8 2.19 Å | 14.27
- 4: C1-C2-C4-C5 67°; C9-C10-C11-O12 -109°; C10-C11-B13-O14 -165°; C11-B13-O14-H22 -180°; C11-B13-O15-H23 -179° | 31.34
- 5: C1-C2-C4-C5 140°; C9-C10-C11-O12 -118°; C10-C11-B13-O14 -157°; C11-B13-O14-H22 -180°; C11-B13-O15-H23 -179° | 39.46

CSCO/C=C/S:

- 1: C1-S2-C3-O4 62°; S2-C3-O4-C5 68°; C3-O4-C5-C6 -175°; C5-C6-S7-H15 117° | 0.00
- 2: C1-S2-C3-O4 70°; S2-C3-O4-C5 -178°; C3-O4-C5-C6 -1°; C5-C6-S7-H15 113° | 1.12
- 3: C1-S2-C3-O4 66°; S2-C3-O4-C5 77°; C3-O4-C5-C6 -4°; C5-C6-S7-H15 -5° | 5.86
- 4: C1-S2-C3-O4 -62°; S2-C3-O4-C5 -69°; C3-O4-C5-C6 -163°; C5-C6-S7-H15 0° | 6.53
- 5: C1-S2-C3-O4 69°; S2-C3-O4-C5 -179°; C3-O4-C5-C6 -2°; C5-C6-S7-H15 -2° | 9.16

CSc1cccc(NCF)c1:

- 1: C1-S2-C3-C4 -129°; C6-C7-N8-C9 180°; C7-N8-C9-F10 -69° | 0.00
- 2: C1-S2-C3-C4 57°; C6-C7-N8-C9 -3°; C7-N8-C9-F10 -69° | 0.58
- 3: C1-S2-C3-C4 63°; C6-C7-N8-C9 -3°; C7-N8-C9-F10 -69° | 0.75
- 4: C1-S2-C3-C4 -64°; C6-C7-N8-C9 177°; C7-N8-C9-F10 -70° | 0.85
- 5: C1-S2-C3-C4 -73°; C6-C7-N8-C9 -2°; C7-N8-C9-F10 -69° | 0.95

C=C(C)/N=C\C=C/[N+](=O)[O-]:

- 1: C1-C2-N4-C5 61°; N4-C5-C6-C7 -169°; C6-C7-N8-O9 -169° | 0.00
- 2: C1-C2-N4-C5 -59°; N4-C5-C6-C7 165°; C6-C7-N8-O9 -9° | 0.01

C=C(C)/N=C\C=C\[N+](=O)[O-]:

- 1: C1-C2-N4-C5 -65°; N4-C5-C6-C7 176°; C6-C7-N8-O9 0° | 0.00
- 2: C1-C2-N4-C5 -99°; N4-C5-C6-C7 21°; C6-C7-N8-O9 -180° | 17.16
- 3: C1-C2-N4-C5 75°; N4-C5-C6-C7 31°; C6-C7-N8-O9 1° | 18.20

CCc1nc(C(N)=O)ccc1C(C)(C)C:

- 1: C1-C2-C3-N4 -72°; N4-C5-C6-N7 0°; C5-C6-N7-H21 -2°; C10-C11-C12-C13 5° | 0.00
- 2: C1-C2-C3-N4 -23°; N4-C5-C6-N7 1°; C5-C6-N7-H21 1°; C10-C11-C12-C13 109° | 4.85
- 3: C1-C2-C3-N4 -93°; N4-C5-C6-N7 0°; C5-C6-N7-H21 0°; C10-C11-C12-C13 -168° | 11.86